Geometry and vibrations of COC(=O)/C=C\C(=O)CC(=O)OC, C8H10O5, computed (isolated molecules, Å, at the energy minimum)

23
C8H10O5
C -3.7586 -1.6597 1.6312
O -2.4178 -2.1406 1.4802
C -1.6901 -1.4797 0.5719
O -2.1096 -0.5474 -0.0744
C -0.3265 -2.0353 0.4724
C 0.5468 -1.5870 -0.4315
C 0.2667 -0.5397 -1.4705
O 0.0563 -0.8719 -2.6127
C 0.3567 0.9145 -1.0668
C 1.7654 1.2780 -0.6774
O 2.6594 0.4894 -0.4940
O 1.9035 2.6018 -0.5489
C 3.2168 3.0264 -0.1597
H -4.2156 -2.3048 2.3720
H -4.2887 -1.7200 0.6848
H -3.7512 -0.6276 1.9711
H -0.0694 -2.8363 1.1491
H 1.5371 -2.0182 -0.4888
H 0.0247 1.5362 -1.8950
H -0.2979 1.1019 -0.2157
H 3.9510 2.6923 -0.8873
H 3.1722 4.1082 -0.1256
H 3.4688 2.6194 0.8157

Harmonic vibrations (cm^-1): 18, 32, 49, 82, 101, 123, 148, 150, 162, 171, 223, 259, 308, 348, 385, 425, 457, 531, 581, 634, 709, 738, 790, 817, 833, 916, 940, 988, 997, 1036, 1042, 1140, 1186, 1186, 1192, 1213, 1219, 1234, 1254, 1279, 1365, 1424, 1452, 1480, 1482, 1497, 1497, 1508, 1508, 1684, 1766, 1772, 1787, 3068, 3069, 3080, 3141, 3151, 3152, 3185, 3185, 3192, 3215
Zero-point energy: 464 kJ/mol
Entropy at 298.15 K (vibrations below 60 cm^-1 counted as 60): 501.8 J/(mol K)
Rotational constants (GHz): 1.547, 0.368, 0.346